One bond to hydrogen stretched or pressed: calculated positions (Å) and forces (eV/Å, ±0.009); atoms in the order of the SMILES, hydrogens last

molecule                bond    relaxed length (Å)  length (Å)  force on H, away from its neighbour (eV/Å)  energy above the relaxed shape (eV)
CS/C=C/C=C/C=C/S        C7–H17  1.085               1.303       -4.059                                      0.540
C=C/C=C/c1cccc(CC=C)c1  C7–H20  1.081               0.952       6.658                                       0.379

CS/C=C/C=C/C=C/S

atom  x (Å)   y (Å)   z (Å)   Fx (eV/Å)  Fy (eV/Å)  Fz (eV/Å)
C1    3.723   2.105   -1.976  -0.017     0.004      0.004
S2    3.466   1.138   -0.480  -0.002     -0.009     0.007
C3    1.761   0.807   -0.626  0.007      0.002      -0.013
C4    1.060   0.098   0.278   0.004      0.003      0.015
C5    -0.349  -0.170  0.139   0.010      -0.006     0.009
C6    -1.072  -0.880  1.031   -0.061     0.136      -0.267
C7    -2.482  -1.146  0.886   -1.616     1.295      -2.826
C8    -3.188  -1.856  1.782   -0.208     0.102      -0.257
S9    -4.890  -2.242  1.720   -0.004     -0.027     0.044
H10   3.134   3.019   -1.951  0.000      -0.009     -0.006
H11   3.481   1.521   -2.860  0.002      0.006      0.007
H12   4.778   2.364   -1.998  0.012      0.003      -0.008
H13   1.274   1.207   -1.509  0.002      -0.002     0.008
H14   1.561   -0.295  1.156   0.005      -0.002     -0.002
H15   -0.846  0.229   -0.740  -0.010     -0.007     0.010
H16   -0.577  -1.281  1.910   -0.044     -0.016     0.015
H17   -3.076  -0.663  -0.168  1.846      -1.508     3.286
H18   -2.705  -2.262  2.662   0.048      0.018      -0.012
H19   -5.152  -1.614  0.569   0.025      0.014      -0.014

C=C/C=C/c1cccc(CC=C)c1

atom  x (Å)   y (Å)   z (Å)   Fx (eV/Å)  Fy (eV/Å)  Fz (eV/Å)
C1    1.511   2.018   -4.829  -0.022     0.020      0.016
C2    0.757   1.982   -3.722  0.010      0.007      -0.020
C3    0.784   0.895   -2.765  0.008      -0.007     -0.013
C4    0.022   0.876   -1.658  -0.031     0.012      0.020
C5    -0.025  -0.177  -0.644  0.025      -0.030     -0.004
C6    0.711   -1.365  -0.740  -0.081     0.124      0.017
C7    0.623   -2.327  0.254   -3.391     5.431      0.524
C8    -0.198  -2.126  1.361   -0.051     0.132      -0.009
C9    -0.941  -0.955  1.481   -0.026     -0.006     0.028
C10   -1.798  -0.706  2.690   0.004      -0.006     -0.024
C11   -1.089  0.004   3.813   0.015      0.022      0.033
C12   0.182   0.401   3.802   -0.026     0.000      0.015
C13   -0.843  0.004   0.475   0.024      -0.002     -0.028
H14   2.197   1.214   -5.063  0.007      -0.014     -0.004
H15   1.459   2.846   -5.520  0.002      -0.006     0.008
H16   0.078   2.800   -3.510  0.007      -0.003     -0.002
H17   1.460   0.074   -2.982  -0.004     0.008      0.000
H18   -0.635  1.722   -1.479  0.011      -0.004     -0.010
H19   1.349   -1.542  -1.595  -0.005     -0.010     0.013
H20   1.125   -3.132  0.177   3.511      -5.631     -0.537
H21   -0.259  -2.878  2.136   0.005      -0.020     -0.002
H22   -2.185  -1.656  3.067   0.000      0.001      0.003
H23   -2.673  -0.117  2.404   -0.001     -0.002     0.003
H24   -1.693  0.196   4.693   0.006      -0.006     -0.014
H25   0.610   0.907   4.655   -0.006     -0.004     -0.003
H26   0.821   0.233   2.947   0.013      -0.004     -0.016
H27   -1.415  0.921   0.562   -0.006     -0.001     0.006